Reaction thermochemistry (calculated, gas phase, 298.15 K, ±3 kJ/mol)

reaction	ΔH (kJ/mol)
COC(=O)C1CCC(CN)CC1 + chlorine, ClCl -> COC(=O)C1CCC(CN)CC1Cl + hydrogen chloride, Cl	-133
COC(=O)C1CCC(CN)CC1 + chlorine, ClCl -> COC(=O)C1CCC(C(N)Cl)CC1 + hydrogen chloride, Cl	-151
COC(=O)C1CCC(CN)CC1 + methane, C -> CC1CCC(CN)CC1 + methyl formate, COC=O	37
COC(=O)C1CCC(CN)CC1 + water, O -> methanol, CO + NCC1CCC(C(=O)O)CC1	20
COC(=O)C1CCC(CN)CC1 + methane, C -> methylamine, CN + COC(=O)C1CCC(C)CC1	18
BrC1CCC(C2CCC2)C1 + chlorine, ClCl -> ClC1C(Br)CCC1C1CCC1 + hydrogen chloride, Cl	-130
BrC1CCC(C2CCC2)C1 + hydrogen, [H][H] -> CCCCC1CCC(Br)C1	-141
BrC1CCC(C2CCC2)C1 -> C1=CC(C2CCC2)CC1 + hydrogen bromide, Br	69
BrC1CCC(C2CCC2)C1 -> C1=CCC(C2CCC2)C1 + hydrogen bromide, Br	69
BrC1CCC(C2CCC2)C1 + hydrogen chloride, Cl -> ClC1CCC(C2CCC2)C1 + hydrogen bromide, Br	8
BrC1CCC(C2CCC2)C1 + hydrogen, [H][H] -> CCC(C)C1CCC(Br)C1	-144
BrC1CCC(C2CCC2)C1 + chlorine, ClCl -> ClC1CC(Br)CC1C1CCC1 + hydrogen chloride, Cl	-128
BrC1CCC(C2CCC2)C1 + ammonia, N -> NC1CCC(C2CCC2)C1 + hydrogen bromide, Br	24
FC(F)(F)CN=C=S + methane, C -> CC(F)(F)F + CN=C=S	-11
FC(F)(F)CN=C=S + methane, C -> CCN=C=S + fluoroform, FC(F)F	16
FC(F)(F)CN=C=S + chlorine, ClCl -> FC(F)(F)C(Cl)N=C=S + hydrogen chloride, Cl	-101
Nc1cccc(NCC(F)(F)F)c1 + nitric acid, O[N+](=O)[O-] -> Nc1ccc([N+](=O)[O-])c(NCC(F)(F)F)c1 + water, O	-144
Nc1cccc(NCC(F)(F)F)c1 + chlorine, ClCl -> Nc1cc(NCC(F)(F)F)ccc1Cl + hydrogen chloride, Cl	-126
Nc1cccc(NCC(F)(F)F)c1 + chlorine, ClCl -> Nc1cccc(NC(Cl)C(F)(F)F)c1 + hydrogen chloride, Cl	-122
Nc1cccc(NCC(F)(F)F)c1 + chlorine, ClCl -> Nc1cccc(NCC(F)(F)F)c1Cl + hydrogen chloride, Cl	-130
Nc1cccc(NCC(F)(F)F)c1 + nitric acid, O[N+](=O)[O-] -> Nc1cc(NCC(F)(F)F)ccc1[N+](=O)[O-] + water, O	-143
Nc1cccc(NCC(F)(F)F)c1 + methane, C -> CC(F)(F)F + CNc1cccc(N)c1	2
Nc1cccc(NCC(F)(F)F)c1 + methane, C -> CCNc1cccc(N)c1 + fluoroform, FC(F)F	29